Distorted molecules, computed positions (Å) and forces (eV/Å, ±0.009). Atoms in the order of the SMILES, hydrogens last

**N#Cc1ccc([C@H]2C[C@H]2c2ccco2)cc1**

Energy above the relaxed shape: 0.438 eV

atom x y z Fx Fy Fz
N1 -0.332 -0.181 -5.451 0.566 -0.260 2.631
C2 -0.032 -0.286 -4.310 -0.516 0.418 -3.617
C3 0.399 -0.398 -2.980 -0.753 -1.022 2.845
C4 -0.267 -1.299 -2.096 -0.241 -0.355 -0.655
C5 0.072 -1.400 -0.734 -1.156 -1.199 -1.495
C6 1.072 -0.612 -0.254 1.814 0.900 2.319
C7 1.473 -0.761 1.235 -1.322 0.784 -2.171
C8 1.718 0.464 2.038 -0.162 0.249 -0.072
C9 0.444 -0.333 2.254 0.190 0.953 -0.172
C10 -0.845 0.281 1.875 1.320 -1.112 0.207
C11 -1.205 1.507 1.505 -1.749 0.631 -0.407
C12 -2.603 1.408 1.141 -0.094 0.250 0.044
C13 -2.956 0.109 1.324 0.812 1.297 -0.075
O14 -1.883 -0.571 1.776 -0.183 -1.299 0.043
C15 1.742 0.327 -1.064 -1.048 -0.987 -0.063
C16 1.374 0.406 -2.399 1.033 1.200 -0.799
H17 -1.042 -1.956 -2.521 0.397 0.432 0.321
H18 -0.438 -2.165 -0.111 0.431 0.830 -0.414
H19 2.007 -1.651 1.446 0.495 -0.607 0.284
H20 1.591 1.428 1.530 0.208 -0.495 0.296
H21 2.492 0.398 2.787 -0.080 0.228 0.105
H22 0.414 -0.907 3.138 -0.064 -0.610 0.824
H23 -0.655 2.401 1.528 0.696 0.667 -0.035
H24 -3.259 2.212 0.833 0.185 -0.186 -0.025
H25 -3.845 -0.426 1.151 -0.674 -0.507 0.014
H26 2.504 0.963 -0.642 0.035 0.002 -0.091
H27 1.881 1.135 -3.035 -0.141 -0.206 0.160

**C[S@](=O)/C(=C/CCl)C1CC1**

Energy above the relaxed shape: 4.956 eV

atom x y z Fx Fy Fz
C1 -0.858 -2.203 -1.388 0.523 -2.994 -1.096
S2 -1.409 -0.575 -1.433 -0.360 1.298 3.904
O3 -1.394 -0.135 -2.785 0.355 0.963 -3.361
C4 0.074 0.170 -0.497 -5.535 -4.560 2.217
C5 0.709 1.076 -1.086 1.086 1.796 -4.536
C6 1.855 1.676 -0.555 3.684 1.081 4.734
Cl7 1.459 3.359 -0.081 0.007 1.048 -0.442
C8 -0.035 -0.333 0.932 13.738 -1.405 -9.689
C9 -1.033 -0.252 1.633 -16.680 0.004 12.638
C10 -0.004 0.673 2.080 2.584 -10.416 4.417
H11 0.091 -2.223 -1.991 -0.414 -0.197 1.044
H12 -0.817 -2.633 -0.329 0.127 0.603 -1.624
H13 -1.561 -2.825 -2.064 0.701 0.995 1.402
H14 0.508 1.317 -2.162 -0.196 -0.345 0.947
H15 2.123 1.335 0.608 -0.362 -0.028 -3.515
H16 2.751 1.673 -1.224 -0.812 0.061 0.732
H17 0.583 -1.232 1.002 0.091 0.260 0.257
H18 -2.047 0.260 1.463 1.660 -1.041 -0.541
H19 -1.267 -1.032 2.599 0.617 1.590 -3.174
H20 0.680 0.319 2.900 -1.008 0.897 -0.884
H21 0.024 1.508 1.749 0.192 10.389 -3.433